# Reaction enthalpies from bond strengths, calculated (gas phase, 298.15 K, bond dissociation enthalpies in kJ/mol, ±2 kJ/mol)

CS(=O)(=O)N1CCC(C(N)=O)CC1 + Cl -> CS(=O)(=O)N1CCC(Cl)CC1 + NC=O; broken C-C in CS(=O)(=O)N1CCC(C(N)=O)CC1 358.5, Cl-H in Cl 431.1; formed C-Cl in CS(=O)(=O)N1CCC(Cl)CC1 359.4, C-H in NC=O 392.6; ΔH 789.6 - 752.0 = 37.6 kJ/mol